**Calculated electron affinities of radicals (isolated molecules, 298.15 K, ±0.02 eV)**

| radical | anion | electron affinity (eV) |
| --- | --- | --- |
| [NH]NC1COC(CO)C1 | [NH-]NC1COC(CO)C1 | 0.713 |
| NNC1COC(C[O])C1 | NNC1COC(C[O-])C1 | 2.629 |